Electron affinities of radicals, calculated (isolated molecules, 298.15 K, ±2 kJ/mol):

radical: anion, electron affinity (kJ/mol)
COC(=O)C1CCCC(Cc2ccccc2)[N]1: COC(=O)C1CCCC(Cc2ccccc2)[N-]1, 142.2
C#CN1CC[C](C(=O)OC)CC1: C#CN1CC[C-](C(=O)OC)CC1, 169.9
C=C[C](N=C=O)S(C)=O: C=C[C-](N=C=O)S(C)=O, 181.3
FC(F)(F)C1CCCC2NCSC2[N]1: FC(F)(F)C1CCCC2NCSC2[N-]1, 183.0
[C]#CN1CCC(C(=O)OC)CC1: [C-]#CN1CCC(C(=O)OC)CC1, 198.4